## Bonds broken and formed, calculated (gas phase, 298.15 K, bond dissociation enthalpies in kJ/mol, machine-learned potential, ±2 kJ/mol)

N#Cc1coc(O)n1 + chloromethane (CCl) → acetonitrile (CC#N) + Oc1nc(Cl)co1
Broken: C-C in N#Cc1coc(O)n1 575, C-Cl in chloromethane (CCl) 350
Formed: C-C in acetonitrile (CC#N) 512, C-Cl in Oc1nc(Cl)co1 420
ΔH = 925 - 932 = -7 kJ/mol